Computed isomers (isolated molecules, 298.15 K):

C14H31N5 (±1.2 kJ/mol):

| isomer | relative enthalpy (kJ/mol) |
| --- | --- |
| CCN1CNC[C@@]2(CN)[C@@H]1CCN(C(C)(C)C)[C@H]2N | 0.0 |
| CCN1CNC[C@@]2(CN)[C@@H]1CCN(C(C)(C)C)[C@@H]2N | 3.1 |
| CCN1CNC[C@]2(CN)[C@@H]1CCN(C(C)(C)C)[C@@H]2N | 6.6 |
| CCN1CNC[C@@]2(CN)[C@H]1CCN(C(C)(C)C)[C@@H]2N | 23.1 |

C5H7F2NO2 (±0.8 kJ/mol):

| isomer | relative enthalpy (kJ/mol) |
| --- | --- |
| C/C=N/OC(=O)CC(F)F | 0.0 |
| C/C=N\OC(=O)CC(F)F | 2.5 |

C9H9F3N2O3S (±3 kJ/mol):

| isomer | relative enthalpy (kJ/mol) |
| --- | --- |
| CS(=O)(=O)NC(=O)Nc1ccc(C(F)(F)F)cc1 | 0.0 |
| NC(=O)CNS(=O)(=O)c1cccc(C(F)(F)F)c1 | 34.5 |
| CC(=O)c1cnc(C)c(C(F)(F)F)c1S(N)(=O)=O | 126.4 |
| O=S(=O)(NC1(OC(F)(F)F)CC1)c1ccccn1 | 198.8 |

C8H13N3O5S (±1.1 kJ/mol):

| isomer | relative enthalpy (kJ/mol) |
| --- | --- |
| O=S(=O)(Nc1ncno1)[C@@H]1OCCC[C@@H]1CO | 0.0 |
| O=S(=O)(Nc1ncno1)[C@@H]1OCCC[C@H]1CO | 4.6 |

C7H7NO2 (±0.8 kJ/mol):

| isomer | relative enthalpy (kJ/mol) |
| --- | --- |
| CC(=O)/N=C/c1ccco1 | 0.0 |
| CC(=O)/N=C\c1ccco1 | 6.2 |

C5H5BrN2 (±1.5 kJ/mol):

| isomer | relative enthalpy (kJ/mol) |
| --- | --- |
| Nc1ccnc(Br)c1 | 0.0 |
| Nc1ccncc1Br | 2.2 |
| Cc1nccc(Br)n1 | 10.6 |
| Nc1ccc(Br)nc1 | 15.1 |
| Nc1cncc(Br)c1 | 19.7 |
| Cc1ncc(Br)cn1 | 21.6 |
| Cc1cnc(Br)nc1 | 28.7 |
| Cc1ccc(Br)nn1 | 112.7 |

C7H14O2S (±1.9 kJ/mol):

| isomer | relative enthalpy (kJ/mol) |
| --- | --- |
| O[C@H](C1CCCC1)[C@@H](O)S | 0.0 |
| C=C[C@@H](C)CCS(C)(=O)=O | 67.1 |
| C=CCC[C@@H](CO)[S@@](C)=O | 132.4 |

C8H4N8O (±1.1 kJ/mol):

| isomer | relative enthalpy (kJ/mol) |
| --- | --- |
| C=Cc1noc(/N=N/c2cc(C#N)nnn2)n1 | 0.0 |
| C=Cc1noc(/N=N\c2cc(C#N)nnn2)n1 | 19.3 |